# Proton affinities, computed (gas phase, 298.15 K, from a machine-learned potential, ±0.6 kcal/mol)

## CC#CC(=N)CCN

ion formed: atom, proton affinity (kcal/mol)
- CC#CC(=[NH2+])CCN: N, 236.0
- CC#CC(=N)CC[NH3+]: N, 233.4

## FC(F)(F)CC=NCS

- FC(F)(F)CC=[NH+]CS: N, 210.7
- FC(F)(F)CC=NC[SH2+]: S, 186.8

## Oc1nc(C(F)F)no1

- Oc1[nH+]c(C(F)F)no1: N, 194.1
- Oc1nc(C(F)F)[nH+]o1: N, 188.0
- [OH2+]c1nc(C(F)F)no1: O, 139.7

## COC(=O)c1ccc2cc(C(=O)O)oc2c1

- COC(=[OH+])c1ccc2cc(C(=O)O)oc2c1: O, 202.4
- COC(=O)c1ccc2cc(C(O)=[OH+])oc2c1: O, 200.0

## O=[N+]([O-])c1ccc(-c2ccn[nH]2)cc1

- O=[N+]([O-])c1ccc(-c2cc[nH+][nH]2)cc1: N, 212.3

## CC(=O)Nc1cc(C)nc(Cc2ccccc2)c1

- CC(=O)Nc1cc(C)[nH+]c(Cc2ccccc2)c1: N, 240.5
- CC(=[OH+])Nc1cc(C)nc(Cc2ccccc2)c1: O, 209.9

## C=CC(Oc1ccccc1)SC#N

- C=CC([OH+]c1ccccc1)SC#N: O, 185.3

## CC(=O)c1c(F)cc2ccccc2c1[N+](=O)[O-]

- CC(=[OH+])c1c(F)cc2ccccc2c1[N+](=O)[O-]: O, 201.4

## CCCC(C(=O)NC[N+](=O)[O-])c1ccccc1

- CCCC(C(=[OH+])NC[N+](=O)[O-])c1ccccc1: O, 207.4

## COC(=O)c1cscc1C(=O)OC

- COC(=O)c1cscc1C(=[OH+])OC: O, 225.3